Conformers of CC/C=C\N(C)CC (calculated, isolated molecules, atoms numbered as in the SMILES, hydrogens last, ±0.4 kJ/mol)

conformer: shape | energy above the lowest (kJ/mol)
1: C1-C2-C3-C4 93°; C3-C4-N5-C6 10°; C4-N5-C7-C8 -76° | 0.00
2: C1-C2-C3-C4 -84°; C3-C4-N5-C6 -162°; C4-N5-C7-C8 -71° | 0.82
3: C1-C2-C3-C4 158°; C3-C4-N5-C6 -10°; C4-N5-C7-C8 77° | 1.54
4: C1-C2-C3-C4 162°; C3-C4-N5-C6 178°; C4-N5-C7-C8 61° | 1.58
5: C1-C2-C3-C4 107°; C3-C4-N5-C6 -6°; C4-N5-C7-C8 76° | 1.80